## Calculated conformers (isolated molecules, atoms numbered as in the SMILES, hydrogens last, from a machine-learned potential, ±0.004 eV)

### CN(C)[C@@]12C[C@@H](C=O)[C@](S)([N+](=O)[O-])[C@]1(C=O)C2

conformer,shape,ΔE (eV)
1,C1-N2-C4-C5 71°; C5-C6-C7-O8 -8°; C6-C9-S10-H28 165°; C6-C9-N11-O12 37°; C9-C14-C15-O16 1°,0.000
2,C1-N2-C4-C5 -78°; C5-C6-C7-O8 -7°; C6-C9-S10-H28 164°; C6-C9-N11-O12 39°; C9-C14-C15-O16 6°,0.129
3,C1-N2-C4-C5 -77°; C5-C6-C7-O8 5°; C6-C9-S10-H28 28°; C6-C9-N11-O12 -175°; C9-C14-C15-O16 -170°,0.158

### C[S@@](=O)/C(CC=O)=N\O

conformer,shape,ΔE (eV)
1,C1-S2-C4-C5 -111°; S2-C4-C5-C6 74°; C4-C5-C6-O7 15°; C4-N8-O9-H16 176°,0.000
2,C1-S2-C4-C5 -111°; S2-C4-C5-C6 -69°; C4-C5-C6-O7 -16°; C4-N8-O9-H16 174°,0.062
3,C1-S2-C4-C5 -105°; S2-C4-C5-C6 -76°; C4-C5-C6-O7 -129°; C4-N8-O9-H16 175°,0.095
4,C1-S2-C4-C5 -104°; S2-C4-C5-C6 -63°; C4-C5-C6-O7 171°; C4-N8-O9-H16 176°,0.112
5,C1-S2-C4-C5 -108°; S2-C4-C5-C6 160°; C4-C5-C6-O7 129°; C4-N8-O9-H16 175°,0.114

### O=C(/C=C(/O)c1ccc([N+](=O)[O-])cc1)CF

conformer,shape,ΔE (eV)
1,O1-C2-C3-C4 -3°; C3-C4-O5-H18 3°; C3-C4-C6-C7 46°; C8-C9-N10-O11 -180°; O1-C2-C15-F16 -178°,0.000
2,O1-C2-C3-C4 -4°; C3-C4-O5-H18 -173°; C3-C4-C6-C7 58°; C8-C9-N10-O11 -1°; O1-C2-C15-F16 -180°,0.023
3,O1-C2-C3-C4 149°; C3-C4-O5-H18 -8°; C3-C4-C6-C7 139°; C8-C9-N10-O11 0°; O1-C2-C15-F16 159°,0.094
4,O1-C2-C3-C4 -1°; C3-C4-O5-H18 4°; C3-C4-C6-C7 45°; C8-C9-N10-O11 -179°; O1-C2-C15-F16 -2°,0.110
5,O1-C2-C3-C4 0°; C3-C4-O5-H18 -180°; C3-C4-C6-C7 -91°; C8-C9-N10-O11 -1°; O1-C2-C15-F16 0°,0.120

### O=C(/C=C(\O)c1ccc([N+](=O)[O-])cc1)CF

conformer,shape,ΔE (eV)
1,O1-C2-C3-C4 0°; C3-C4-O5-H18 0°; C3-C4-C6-C7 -19°; C8-C9-N10-O11 179°; O1-C2-C15-F16 180°; hydrogen bond O5-H···O1 1.63 Å,0.000
2,O1-C2-C3-C4 0°; C3-C4-O5-H18 0°; C3-C4-C6-C7 162°; C8-C9-N10-O11 180°; O1-C2-C15-F16 0°; hydrogen bond O5-H···O1 1.65 Å,0.114

### CN(C)[C@@H]1C[C@@H](CN)[C@H]1NN

conformer,shape,ΔE (eV)
1,C1-N2-C4-C5 -67°; C5-C6-C7-N8 -71°; C6-C7-N8-H24 -64°; C6-C9-N10-N11 -66°; C9-N10-N11-H28 -88°,0.000
2,C1-N2-C4-C5 -69°; C5-C6-C7-N8 49°; C6-C7-N8-H24 -62°; C6-C9-N10-N11 -83°; C9-N10-N11-H28 86°,0.006
3,C1-N2-C4-C5 -65°; C5-C6-C7-N8 177°; C6-C7-N8-H24 67°; C6-C9-N10-N11 -155°; C9-N10-N11-H28 90°; hydrogen bond N10-H···N8 2.22 Å,0.008
4,C1-N2-C4-C5 -68°; C5-C6-C7-N8 -74°; C6-C7-N8-H24 -58°; C6-C9-N10-N11 -71°; C9-N10-N11-H28 88°,0.035
5,C1-N2-C4-C5 169°; C5-C6-C7-N8 179°; C6-C7-N8-H24 61°; C6-C9-N10-N11 -91°; C9-N10-N11-H28 153°; hydrogen bond N11-H···N8 2.18 Å,0.077

### CN(C)[C@@H]1C[C@H](CN)[C@@H]1NN

conformer,shape,ΔE (eV)
1,C1-N2-C4-C5 -180°; C5-C6-C7-N8 -173°; C6-C7-N8-H24 -178°; C6-C9-N10-N11 101°; C9-N10-N11-H28 -70°,0.000
2,C1-N2-C4-C5 -64°; C5-C6-C7-N8 179°; C6-C7-N8-H24 179°; C6-C9-N10-N11 71°; C9-N10-N11-H28 93°; hydrogen bond N11-H···N8 2.15 Å,0.003
3,C1-N2-C4-C5 -57°; C5-C6-C7-N8 -173°; C6-C7-N8-H24 -58°; C6-C9-N10-N11 96°; C9-N10-N11-H28 87°,0.012
4,C1-N2-C4-C5 -63°; C5-C6-C7-N8 -168°; C6-C7-N8-H24 58°; C6-C9-N10-N11 -71°; C9-N10-N11-H28 87°; hydrogen bond N11-H···N2 2.14 Å,0.086
5,C1-N2-C4-C5 -170°; C5-C6-C7-N8 -178°; C6-C7-N8-H24 63°; C6-C9-N10-N11 -176°; C9-N10-N11-H28 80°,0.123